Computed positions (Å), relaxed molecules. Atoms in the order of the SMILES, hydrogens last

## CC[C@@](O)(C#N)CC(=O)O

C1: at (-0.970, -2.436, 0.610)
C2: at (-0.652, -1.366, -0.422)
C3: at (-0.081, -0.090, 0.194)
O4: at (-1.028, 0.396, 1.113)
C5: at (1.197, -0.414, 0.883)
N6: at (2.205, -0.672, 1.386)
C7: at (0.212, 0.939, -0.904)
C8: at (0.713, 2.247, -0.356)
O9: at (0.543, 2.637, 0.774)
O10: at (1.363, 2.964, -1.280)
H11: at (-0.074, -2.730, 1.156)
H12: at (-1.704, -2.071, 1.324)
H13: at (-1.373, -3.320, 0.121)
H14: at (-1.556, -1.071, -0.957)
H15: at (0.062, -1.741, -1.157)
H16: at (-0.694, 1.246, 1.434)
H17: at (0.931, 0.551, -1.623)
H18: at (-0.721, 1.140, -1.435)
H19: at (1.627, 3.792, -0.858)

## C[C@@](N)(O)c1cccs1

C1: at (-0.036, -1.232, 1.603)
C2: at (0.764, -0.560, 0.496)
N3: at (1.635, 0.426, 1.087)
O4: at (1.458, -1.558, -0.264)
C5: at (-0.136, 0.132, -0.491)
C6: at (-0.635, 1.403, -0.422)
C7: at (-1.529, 1.698, -1.488)
C8: at (-1.691, 0.639, -2.335)
S9: at (-0.753, -0.709, -1.856)
H10: at (-0.699, -1.981, 1.176)
H11: at (-0.626, -0.494, 2.141)
H12: at (0.641, -1.719, 2.310)
H13: at (2.222, 0.002, 1.795)
H14: at (2.236, 0.823, 0.376)
H15: at (1.827, -2.197, 0.352)
H16: at (-0.364, 2.088, 0.366)
H17: at (-2.021, 2.649, -1.620)
H18: at (-2.292, 0.590, -3.227)

## CSCCN(C)C

C1: at (-2.876, 1.588, 0.170)
S2: at (-2.151, 0.797, 1.616)
C3: at (-0.425, 0.718, 1.098)
C4: at (-0.168, -0.347, 0.044)
N5: at (1.191, -0.298, -0.476)
C6: at (2.162, -0.684, 0.533)
C7: at (1.311, -1.174, -1.628)
H8: at (-3.927, 1.750, 0.395)
H9: at (-2.401, 2.550, -0.016)
H10: at (-2.803, 0.961, -0.715)
H11: at (-0.111, 1.695, 0.729)
H12: at (0.130, 0.512, 2.011)
H13: at (-0.843, -0.185, -0.798)
H14: at (-0.407, -1.338, 0.464)
H15: at (2.148, 0.016, 1.365)
H16: at (1.974, -1.696, 0.925)
H17: at (3.159, -0.665, 0.097)
H18: at (1.107, -2.226, -1.378)
H19: at (2.321, -1.109, -2.032)
H20: at (0.611, -0.863, -2.402)